Reaction enthalpies from bond strengths (calculated, gas phase, 298.15 K, bond dissociation enthalpies in kcal/mol, machine-learned potential, ±0.6 kcal/mol)

CN(CC(F)(F)F)C(=O)CC(C)(C)C + hydrogen, [H][H] → CC(C)(C)CC=O + CNCC(F)(F)F: ΔH 10.0 kcal/mol
  broken: C-N in CN(CC(F)(F)F)C(=O)CC(C)(C)C 89.3, H-H in hydrogen, [H][H] 104.1
  formed: C-H in CC(C)(C)CC=O 88.1, N-H in CNCC(F)(F)F 95.3

CP(C)NCc1ccccc1N + hydrogen, [H][H] → CPC + NCc1ccccc1N: ΔH 0.8 kcal/mol
  broken: P-N in CP(C)NCc1ccccc1N 78.4, H-H in hydrogen, [H][H] 104.1
  formed: P-H in CPC 80.1, N-H in NCc1ccccc1N 101.6

CC(C)(C)C1CC(C(N)=O)CO1 + chloromethane, CCl → CC1COC(C(C)(C)C)C1 + NC(=O)Cl: ΔH -2.4 kcal/mol
  broken: C-C in CC(C)(C)C1CC(C(N)=O)CO1 86.4, C-Cl in chloromethane, CCl 83.6
  formed: C-C in CC1COC(C(C)(C)C)C1 88.0, C-Cl in NC(=O)Cl 84.4